Calculated geometry of N#C[C@H]1CCCC[C@H]1N, C7H12N2 (gas phase, Å, at the energy minimum)

21
N#C[C@H]1CCCC[C@H]1N C7H12N2
N -1.27 -0.41 1.40
H -1.17 -1.07 2.16
C 0.80 -1.26 0.43
N -3.34 0.64 -1.30
H 1.28 0.45 1.63
C 1.62 -0.01 0.70
H -1.17 -1.87 -0.16
H 0.88 -1.97 1.26
H -2.27 -0.26 1.27
H 2.67 -0.28 0.84
H -0.10 2.04 -1.50
C 1.47 1.00 -0.43
C -0.80 0.08 -0.95
H 1.89 0.57 -1.35
C 0.01 1.35 -0.67
H 1.19 -1.77 -0.46
H -0.43 -0.39 -1.87
H -0.40 1.83 0.22
C -2.21 0.40 -1.18
H 2.04 1.90 -0.22
C -0.68 -0.96 0.18

Rotational constants (GHz): 2.793, 1.316, 1.046